# Enthalpies of isomers (calculated, isolated molecules, 298.15 K)

## C16H15N5 (±4 kJ/mol)

{"isomer": "C(=N\\c1ccc(CNc2ccccc2)cc1)/n1cncn1", "relative_enthalpy_kj_per_mol": 0.0}
{"isomer": "c1cc2nncc(Nc3ccc4c(c3)CCNC4)c2cn1", "relative_enthalpy_kj_per_mol": 31.3}
{"isomer": "CC(C)(C)n1ccc(C#Cc2cnc3cnnnc3c2)c1", "relative_enthalpy_kj_per_mol": 243.5}

## C12H12F2 (±1 kJ/mol)

{"isomer": "Fc1ccc([C@@H]2C=CCC[C@H]2F)cc1", "relative_enthalpy_kj_per_mol": 0.0}
{"isomer": "Fc1ccc([C@@H]2C=CCC[C@@H]2F)cc1", "relative_enthalpy_kj_per_mol": 3.5}

## C10H10N2S2 (±1 kJ/mol)

{"isomer": "C#C[C@@]1(/N=C/c2ccsn2)CCCS1", "relative_enthalpy_kj_per_mol": 0.0}
{"isomer": "C#C[C@@]1(/N=C\\c2ccsn2)CCCS1", "relative_enthalpy_kj_per_mol": 28.5}

## C11H6F3NO3 (±3 kJ/mol)

{"isomer": "O=C(OC(F)(F)F)c1nccc2cccc(O)c12", "relative_enthalpy_kj_per_mol": 0.0}
{"isomer": "N#Cc1ccc(C(=O)CC(=O)OC(F)(F)F)cc1", "relative_enthalpy_kj_per_mol": 29.4}
{"isomer": "O=C(O)c1cc(-c2ccc(C(F)(F)F)cc2)on1", "relative_enthalpy_kj_per_mol": 97.7}
{"isomer": "O=C(O)c1cc(-c2ccc(C(F)(F)F)cc2)no1", "relative_enthalpy_kj_per_mol": 102.4}
{"isomer": "O=[N+]([O-])c1ccc(-c2ccc(C(F)(F)F)o2)cc1", "relative_enthalpy_kj_per_mol": 328.7}
{"isomer": "O=[N+]([O-])c1ccc(-c2ccc(C(F)(F)F)cc2)o1", "relative_enthalpy_kj_per_mol": 340.0}

## C12H15F3 (±3 kJ/mol)

{"isomer": "CC(C)(Cc1ccccc1)CC(F)(F)F", "relative_enthalpy_kj_per_mol": 0.0}
{"isomer": "C[C@@H](CCC(F)(F)F)Cc1ccccc1", "relative_enthalpy_kj_per_mol": 0.7}
{"isomer": "C[C@@H](CCCc1ccccc1)C(F)(F)F", "relative_enthalpy_kj_per_mol": 3.2}
{"isomer": "FC(F)(F)CCCCCc1ccccc1", "relative_enthalpy_kj_per_mol": 6.1}
{"isomer": "C[C@@H](CCc1ccccc1)CC(F)(F)F", "relative_enthalpy_kj_per_mol": 6.7}

## C7H9F3O (±2 kJ/mol)

{"isomer": "CC(=O)C/C=C(\\C)C(F)(F)F", "relative_enthalpy_kj_per_mol": 0.0}
{"isomer": "CC(C)CC(=C=O)C(F)(F)F", "relative_enthalpy_kj_per_mol": 30.3}
{"isomer": "C=C[C@@H]1C[C@@H](C(F)(F)F)CO1", "relative_enthalpy_kj_per_mol": 38.2}
{"isomer": "C=CCC/C(O)=C/C(F)(F)F", "relative_enthalpy_kj_per_mol": 52.4}
{"isomer": "CC/C=C/C=C\\OC(F)(F)F", "relative_enthalpy_kj_per_mol": 57.8}
{"isomer": "C=C(/C=C/C(F)(F)F)CCO", "relative_enthalpy_kj_per_mol": 65.3}
{"isomer": "C=CC/C=C(/C)OC(F)(F)F", "relative_enthalpy_kj_per_mol": 69.8}
{"isomer": "C=CC/C=C/[C@@H](O)C(F)(F)F", "relative_enthalpy_kj_per_mol": 82.6}
{"isomer": "C/C=C(\\OC(F)(F)F)C1CC1", "relative_enthalpy_kj_per_mol": 93.0}
{"isomer": "C=CCCO/C=C/C(F)(F)F", "relative_enthalpy_kj_per_mol": 104.4}
{"isomer": "C#CC[C@@H](CO)CC(F)(F)F", "relative_enthalpy_kj_per_mol": 123.5}
{"isomer": "C=C[C@@H](F)OC/C=C/C(F)F", "relative_enthalpy_kj_per_mol": 145.9}

## C10H12N2O3S (±3 kJ/mol)

{"isomer": "CS(=O)(=O)C/C=C/c1ccncc1C(N)=O", "relative_enthalpy_kj_per_mol": 0.0}
{"isomer": "CS(=O)(=O)C[C@@](O)(C#N)c1ccc(N)cc1", "relative_enthalpy_kj_per_mol": 23.3}
{"isomer": "C#C[C@@](C)(CS(N)(=O)=O)c1cccc(O)n1", "relative_enthalpy_kj_per_mol": 120.9}
{"isomer": "COc1ccc(NC(=S)NOC(C)=O)cc1", "relative_enthalpy_kj_per_mol": 126.3}
{"isomer": "CC(=O)NCSCc1ccc([N+](=O)[O-])cc1", "relative_enthalpy_kj_per_mol": 182.4}
{"isomer": "CN(CS)C(=O)Cc1ccc([N+](=O)[O-])cc1", "relative_enthalpy_kj_per_mol": 213.3}

## C11H13N3O4 (±1.2 kJ/mol)

{"isomer": "C#C[C@@H]1c2nonc2[C@](CN)(OC)[C@H]1C(=O)OC", "relative_enthalpy_kj_per_mol": 0.0}
{"isomer": "C#C[C@@H]1c2nonc2[C@@](CN)(OC)[C@H]1C(=O)OC", "relative_enthalpy_kj_per_mol": 2.8}
{"isomer": "C#C[C@@H]1c2nonc2[C@@](CN)(OC)[C@@H]1C(=O)OC", "relative_enthalpy_kj_per_mol": 4.0}
{"isomer": "C#C[C@@H]1c2nonc2[C@](CN)(OC)[C@@H]1C(=O)OC", "relative_enthalpy_kj_per_mol": 11.1}